## Calculated deprotonation enthalpies (isolated molecules, 298.15 K, ±0.5 kcal/mol)

### C=CC=C(C(=C)C)C(=O)CC#N

ion formed: atom | deprotonation enthalpy (kcal/mol)
- C=CC=C(C(=C)C)C(=O)[CH-]C#N: C | 333.0

### CC1CCN(C(F)(F)F)C(=O)C1

- CC1[CH-]C(=O)N(C(F)(F)F)CC1: C | 361.6